## Conformers of O=C[C@H](/C=C\O)CC(=O)O (computed, isolated molecules, atoms numbered as in the SMILES, hydrogens last, machine-learned potential, ±0.1 kcal/mol)

conformer: shape | ΔE (kcal/mol)
1: O1-C2-C3-C4 75°; C2-C3-C4-C5 -59°; C4-C5-O6-H15 17°; C2-C3-C7-C8 -60°; C3-C7-C8-O9 5°; hydrogen bond O6-H···O1 1.81 Å | 0.00
2: O1-C2-C3-C4 6°; C2-C3-C4-C5 141°; C4-C5-O6-H15 22°; C2-C3-C7-C8 -161°; C3-C7-C8-O9 17°; hydrogen bond O6-H···O9 1.88 Å | 0.96
3: O1-C2-C3-C4 82°; C2-C3-C4-C5 -60°; C4-C5-O6-H15 15°; C2-C3-C7-C8 -59°; C3-C7-C8-O9 171°; hydrogen bond O6-H···O1 1.85 Å | 2.31
4: O1-C2-C3-C4 128°; C2-C3-C4-C5 134°; C4-C5-O6-H15 19°; C2-C3-C7-C8 -174°; C3-C7-C8-O9 -141° | 2.39
5: O1-C2-C3-C4 140°; C2-C3-C4-C5 103°; C4-C5-O6-H15 176°; C2-C3-C7-C8 63°; C3-C7-C8-O9 11° | 3.14